**Calculated reaction enthalpies from bond strengths (isolated molecules, 298.15 K, bond dissociation enthalpies in kJ/mol, from a machine-learned potential, ±2 kJ/mol)**

C=COCC(=C)S(C)(=O)=O + hydrogen peroxide (OO) → C=C(CO)S(C)(=O)=O + C=COO; broken C-O in C=COCC(=C)S(C)(=O)=O 218.1, O-O in hydrogen peroxide (OO) 209.5; formed C-O in C=C(CO)S(C)(=O)=O 342.4, O-O in C=COO 91.3; ΔH 427.6 - 433.7 = -6.1 kJ/mol

C=C(C)C(Cl)CS(C)(=O)=O + hydrogen bromide (Br) → CS(=O)(=O)CC(Cl)Br + propene (C=CC); broken C-C in C=C(C)C(Cl)CS(C)(=O)=O 396.2, Br-H in hydrogen bromide (Br) 364.7; formed C-Br in CS(=O)(=O)CC(Cl)Br 259.3, C-H in propene (C=CC) 450.4; ΔH 760.9 - 709.7 = 51.2 kJ/mol

C=CCF + chloromethane (CCl) → CC=CCF + hydrogen chloride (Cl); broken C-H in C=CCF 467.2, C-Cl in chloromethane (CCl) 349.7; formed C-C in CC=CCF 428.6, H-Cl in hydrogen chloride (Cl) 431.1; ΔH 816.9 - 859.7 = -42.8 kJ/mol

CC(C)N1CCN([N+](=O)[O-])CC1 + chlorine (ClCl) → O=[N+]([O-])N1CCN(Cl)CC1 + CC(C)Cl; broken N-C in CC(C)N1CCN([N+](=O)[O-])CC1 332.2, Cl-Cl in chlorine (ClCl) 242.0; formed N-Cl in O=[N+]([O-])N1CCN(Cl)CC1 243.2, C-Cl in CC(C)Cl 356.8; ΔH 574.2 - 600.0 = -25.8 kJ/mol

C=Cc1ncccc1OC(C)=O + chlorine (ClCl) → C=Cc1ncccc1OC(=O)CCl + hydrogen chloride (Cl); broken C-H in C=Cc1ncccc1OC(C)=O 412.6, Cl-Cl in chlorine (ClCl) 242.0; formed C-Cl in C=Cc1ncccc1OC(=O)CCl 317.7, H-Cl in hydrogen chloride (Cl) 431.1; ΔH 654.6 - 748.8 = -94.2 kJ/mol

COc1cccc(CCN)c1 + hydrogen peroxide (OO) → COc1cccc(C(O)CN)c1 + water (O); broken C-H in COc1cccc(CCN)c1 375.1, O-O in hydrogen peroxide (OO) 209.5; formed C-O in COc1cccc(C(O)CN)c1 365.3, H-O in water (O) 496.4; ΔH 584.6 - 861.7 = -277.1 kJ/mol

NCc1cc2cccc(F)c2[nH]1 + hydrogen ([H][H]) → hydrogen fluoride (F) + NCc1cc2ccccc2[nH]1; broken F-C in NCc1cc2cccc(F)c2[nH]1 527.6, H-H in hydrogen ([H][H]) 435.4; formed F-H in hydrogen fluoride (F) 570.3, C-H in NCc1cc2ccccc2[nH]1 474.5; ΔH 963.0 - 1044.8 = -81.8 kJ/mol